## Isomers, computed (isolated molecules, 298.15 K, machine-learned potential, ±1.1 kJ/mol)

### C13H23N7O3S

isomer,relative enthalpy (kJ/mol)
CC[C@@]12[C@@H](OC[N+](=O)[O-])CS[C@@H]1CC[C@]2(N)[C@@H](CN)c1nn[nH]n1,0.0
CC[C@@]12[C@H](CC[C@@]1(N)[C@@H](CN)c1nn[nH]n1)SC[C@H]2OC[N+](=O)[O-],37.7
CC[C@@]12[C@@H](OC[N+](=O)[O-])CS[C@H]1CC[C@]2(N)[C@H](CN)c1nn[nH]n1,57.8
CC[C@@]12[C@@H](OC[N+](=O)[O-])CS[C@H]1CC[C@]2(N)[C@@H](CN)c1nn[nH]n1,64.0

### C9H18ClFO2SSi

isomer,relative enthalpy (kJ/mol)
C[Si](C)(CS(C)(=O)=O)[C@@]1(Cl)CCC[C@H]1F,0.0
C[Si](C)(CS(C)(=O)=O)[C@@]1(Cl)CCC[C@@H]1F,7.3

### C10H17NO4S

isomer,relative enthalpy (kJ/mol)
CS(=O)(=O)[C@@H]1CC[C@H]2C[C@@H]([N+](=O)[O-])C[C@@H]2C1,0.0
CS(=O)(=O)[C@@H]1CC[C@@H]2C[C@@H]([N+](=O)[O-])C[C@@H]2C1,2.5
CS(=O)(=O)[C@@H]1CC[C@@H]2C[C@@H]([N+](=O)[O-])C[C@H]2C1,3.9
CS(=O)(=O)[C@@H]1CC[C@@H]2C[C@H]([N+](=O)[O-])C[C@H]2C1,8.2